Calculated bond dissociation enthalpies of N#CC1CCCC1C=O (gas phase, 298.15 K, from a machine-learned potential, ±0.5 kcal/mol)

| bond | radicals formed | bond dissociation enthalpy (kcal/mol) |
| --- | --- | --- |
| C-C | [C]#N + O=CC1[CH]CCC1 | 117.5 |
| C-C | N#CC1[CH]CCC1 + [CH]=O | 81.0 |
| C-H | N#C[C]1CCCC1C=O + [H] | 88.6 |
| C-H | N#CC1[CH]CCC1C=O + [H] | 99.4 |
| C-H | N#CC1C[CH]CC1C=O + [H] | 97.0 |
| C-H | N#CC1CC[CH]C1C=O + [H] | 96.6 |
| C-H | N#CC1CCC[C]1C=O + [H] | 88.9 |
| C-H | N#CC1CCCC1[C]=O + [H] | 90.1 |